Heats of reaction (calculated, isolated molecules, 298.15 K, ±0.8 kcal/mol):

reaction	reaction enthalpy (kcal/mol)	ΔG (kcal/mol)
CC(=O)NC(Cl)CCc1ccccc1 ⇌ CC(=O)NC=CCc1ccccc1 + Cl (hydrogen chloride)	14.4	3.3
C=CNC(C)=O + CCc1ccccc1 (ethylbenzene) ⇌ CC(=O)NC=CCc1ccccc1 + C (methane)	-5.1	-2.3
CC(=O)NC=CCc1ccc([N+](=O)[O-])cc1 + O (water) ⇌ CC(=O)NC=CCc1ccccc1 + O[N+](=O)[O-] (nitric acid)	30.2	28.8
CC(=O)O (acetic acid) + NC=CCc1ccccc1 ⇌ CC(=O)NC=CCc1ccccc1 + O (water)	-4.4	-2.9
CC(=O)NC(O)CCc1ccccc1 ⇌ CC(=O)NC=CCc1ccccc1 + O (water)	12.2	0.9
CC(=O)NC=CCc1ccccc1Cl + Cl (hydrogen chloride) ⇌ CC(=O)NC=CCc1ccccc1 + ClCl (chlorine)	29.5	28.5
CC(=O)NCC(O)Cc1ccccc1 ⇌ CC(=O)NC=CCc1ccccc1 + O (water)	11.2	-1.2
CC (ethane) + O=CNC=CCc1ccccc1 ⇌ CC(=O)NC=CCc1ccccc1 + C (methane)	-9.6	-9.1